**Conformers, calculated (gas phase, atoms numbered as in the SMILES, hydrogens last, ±0.004 eV)**

CC(C)(CCN)[C@](C)(NO)[C@H]1CCCS1:

| conformer | shape | relative energy (eV) |
| --- | --- | --- |
| 1 | C1-C2-C4-C5 39°; C2-C4-C5-N6 169°; C4-C5-N6-H26 177°; C1-C2-C7-C8 -81°; C2-C7-N9-O10 72° | 0.000 |
| 2 | C1-C2-C4-C5 45°; C2-C4-C5-N6 175°; C4-C5-N6-H26 -58°; C1-C2-C7-C8 157°; C2-C7-N9-O10 73° | 0.013 |
| 3 | C1-C2-C4-C5 64°; C2-C4-C5-N6 -174°; C4-C5-N6-H26 -177°; C1-C2-C7-C8 -35°; C2-C7-N9-O10 -75° | 0.071 |
| 4 | C1-C2-C4-C5 151°; C2-C4-C5-N6 -177°; C4-C5-N6-H26 58°; C1-C2-C7-C8 165°; C2-C7-N9-O10 167° | 0.094 |
| 5 | C1-C2-C4-C5 -62°; C2-C4-C5-N6 165°; C4-C5-N6-H26 175°; C1-C2-C7-C8 -72°; C2-C7-N9-O10 -67° | 0.110 |

CC(C)(CCN)[C@](C)(NO)[C@@H]1CCCS1:

| conformer | shape | relative energy (eV) |
| --- | --- | --- |
| 1 | C1-C2-C4-C5 -72°; C2-C4-C5-N6 170°; C4-C5-N6-H26 177°; C1-C2-C7-C8 -85°; C2-C7-N9-O10 56° | 0.000 |
| 2 | C1-C2-C4-C5 -84°; C2-C4-C5-N6 64°; C4-C5-N6-H26 63°; C1-C2-C7-C8 -70°; C2-C7-N9-O10 172° | 0.014 |
| 3 | C1-C2-C4-C5 67°; C2-C4-C5-N6 -172°; C4-C5-N6-H26 -178°; C1-C2-C7-C8 -43°; C2-C7-N9-O10 -176° | 0.035 |
| 4 | C1-C2-C4-C5 -42°; C2-C4-C5-N6 86°; C4-C5-N6-H26 67°; C1-C2-C7-C8 -171°; C2-C7-N9-O10 -178° | 0.048 |
| 5 | C1-C2-C4-C5 -46°; C2-C4-C5-N6 -172°; C4-C5-N6-H26 -64°; C1-C2-C7-C8 73°; C2-C7-N9-O10 76° | 0.086 |